Calculated positions (Å), relaxed molecules. Atoms in the order of the SMILES, hydrogens last

atom,x (Å),y (Å),z (Å)
C1,-1.942,2.227,0.055
C2,-0.695,1.783,-0.106
C3,-0.313,0.349,-0.291
O4,-1.365,-0.552,0.050
C5,-1.455,-0.783,1.457
C6,-0.360,-1.679,1.937
C7,0.625,-1.294,2.750
O8,0.714,-0.031,3.241
C9,1.823,0.180,4.097
Si10,0.133,-0.062,-2.093
C11,1.410,1.165,-2.694
C12,0.830,-1.793,-2.119
C13,-1.419,0.048,-3.116
H14,-2.774,1.538,0.089
H15,-2.148,3.282,0.163
H16,0.126,2.492,-0.140
H17,0.572,0.137,0.325
H18,-1.440,0.166,1.995
H19,-2.426,-1.254,1.607
H20,-0.341,-2.700,1.583
H21,1.409,-1.976,3.065
H22,1.788,1.220,4.403
H23,2.761,-0.013,3.575
H24,1.761,-0.460,4.979
H25,1.008,2.178,-2.705
H26,2.298,1.160,-2.060
H27,1.727,0.923,-3.709
H28,1.743,-1.856,-1.525
H29,1.069,-2.109,-3.135
H30,0.108,-2.495,-1.703
H31,-1.214,-0.176,-4.164
H32,-2.162,-0.662,-2.753
H33,-1.851,1.048,-3.060

SMILES: C=C[C@@H](OC/C=C\OC)[Si](C)(C)C


atom,x (Å),y (Å),z (Å)
C1,-1.278,0.153,2.752
C2,-0.236,0.075,1.666
O3,0.737,-0.643,1.769
C4,-0.480,0.925,0.434
C5,-1.424,0.162,-0.517
C6,-0.492,-0.820,-1.218
C7,0.798,-0.022,-1.462
C8,2.050,-0.861,-1.336
Cl9,2.079,-2.173,-2.557
C10,0.789,1.116,-0.406
H11,-1.185,1.115,3.257
H12,-1.127,-0.647,3.471
H13,-2.284,0.105,2.335
H14,-0.921,1.870,0.753
H15,-2.258,-0.321,-0.010
H16,-1.841,0.870,-1.236
H17,-0.276,-1.664,-0.559
H18,-0.913,-1.224,-2.137
H19,0.775,0.410,-2.462
H20,2.948,-0.271,-1.503
H21,2.099,-1.332,-0.358
H22,1.679,1.088,0.222
H23,0.758,2.086,-0.898

SMILES: CC(=O)[C@@H]1CC[C@H](CCl)C1